Calculated positions (Å) and forces (kJ/mol/Å, ±0.9), a distorted molecule. Atoms in the order of the SMILES, hydrogens last

O=C(Cc1ccco1)O/N=C/Br

Energy above the relaxed shape: 34.5 kJ/mol

| atom | x (Å) | y (Å) | z (Å) | Fx (kJ/mol/Å) | Fy (kJ/mol/Å) | Fz (kJ/mol/Å) |
| --- | --- | --- | --- | --- | --- | --- |
| O1 | 2.874 | 0.870 | 0.111 | 164.8 | 17.1 | 13.4 |
| C2 | 1.705 | 0.791 | 0.057 | -75.6 | -45.6 | 119.6 |
| C3 | 0.902 | 0.964 | -1.151 | -123.9 | 110.0 | -116.2 |
| C4 | -0.299 | 0.097 | -1.253 | 82.7 | -12.6 | -25.2 |
| C5 | -1.632 | 0.309 | -1.329 | -0.2 | 73.6 | 9.4 |
| C6 | -2.208 | -1.016 | -1.396 | -217.3 | 289.8 | 9.7 |
| C7 | -1.214 | -1.846 | -1.350 | 175.7 | -364.1 | -34.8 |
| O8 | 0.000 | -1.258 | -1.312 | -53.2 | 132.0 | 36.5 |
| O9 | 0.886 | 0.528 | 1.144 | 11.5 | 24.6 | -29.6 |
| N10 | 1.639 | 0.423 | 2.327 | -37.6 | -44.9 | 65.1 |
| C11 | 0.820 | 0.136 | 3.266 | -153.3 | 47.2 | -87.3 |
| Br12 | 1.396 | -0.094 | 4.992 | 36.3 | -6.9 | 48.1 |
| H13 | 1.579 | 0.817 | -1.989 | -5.6 | 0.9 | -7.4 |
| H14 | 0.566 | 2.031 | -1.172 | 24.6 | -73.9 | -2.1 |
| H15 | -2.138 | 1.304 | -1.323 | 51.7 | -117.1 | 1.0 |
| H16 | -3.263 | -1.164 | -1.436 | -21.8 | -52.3 | -5.0 |
| H17 | -1.178 | -2.930 | -1.403 | -7.5 | 34.7 | 7.3 |
| H18 | -0.308 | 0.105 | 3.142 | 149.1 | -13.0 | -2.1 |